**Computed electron affinities of radicals (isolated molecules, 298.15 K, from a machine-learned potential, ±0.03 eV)**

radical: anion; electron affinity (eV)
- CP(C)CSC(=O)[CH]CCO: CP(C)CSC(=O)[CH-]CCO; 2.654
- FC(F)(F)c1cccc2c1[N]C=C2: FC(F)(F)c1cccc2cc[n-]c12; 2.819
- [CH2]C(=O)NC(=S)Cc1ccc(C#N)cc1: [CH2-]C(=O)NC(=S)Cc1ccc(C#N)cc1; 3.033
- CC(=O)[N]C(=S)Cc1ccc(C#N)cc1: CC(=O)[N-]C(=S)Cc1ccc(C#N)cc1; 3.236